Calculated conformers (gas phase, atoms numbered as in the SMILES, hydrogens last, machine-learned potential, ±0.004 eV)

**C#CCCSSCC#CC**

| conformer | shape | relative energy (eV) |
| --- | --- | --- |
| 1 | C2-C3-C4-S5 177°; C3-C4-S5-S6 -57°; C4-S5-S6-C7 -82°; S5-S6-C7-C8 73° | 0.000 |
| 2 | C2-C3-C4-S5 64°; C3-C4-S5-S6 63°; C4-S5-S6-C7 89°; S5-S6-C7-C8 -70° | 0.046 |
| 3 | C2-C3-C4-S5 180°; C3-C4-S5-S6 -68°; C4-S5-S6-C7 -87°; S5-S6-C7-C8 -180° | 0.046 |
| 4 | C2-C3-C4-S5 180°; C3-C4-S5-S6 -68°; C4-S5-S6-C7 -87°; S5-S6-C7-C8 180° | 0.047 |
| 5 | C2-C3-C4-S5 -177°; C3-C4-S5-S6 -73°; C4-S5-S6-C7 103°; S5-S6-C7-C8 -82° | 0.049 |

**C#CCCSSCC(C)(C)C**

| conformer | shape | relative energy (eV) |
| --- | --- | --- |
| 1 | C2-C3-C4-S5 -60°; C3-C4-S5-S6 -62°; C4-S5-S6-C7 94°; S5-S6-C7-C8 92°; S6-C7-C8-C9 -61° | 0.000 |
| 2 | C2-C3-C4-S5 179°; C3-C4-S5-S6 -66°; C4-S5-S6-C7 -87°; S5-S6-C7-C8 -94°; S6-C7-C8-C9 -61° | 0.015 |
| 3 | C2-C3-C4-S5 -178°; C3-C4-S5-S6 -67°; C4-S5-S6-C7 97°; S5-S6-C7-C8 92°; S6-C7-C8-C9 -61° | 0.024 |
| 4 | C2-C3-C4-S5 -179°; C3-C4-S5-S6 62°; C4-S5-S6-C7 88°; S5-S6-C7-C8 -121°; S6-C7-C8-C9 -58° | 0.028 |
| 5 | C2-C3-C4-S5 180°; C3-C4-S5-S6 -68°; C4-S5-S6-C7 -85°; S5-S6-C7-C8 178°; S6-C7-C8-C9 -62° | 0.029 |

**C#CCCSSCC(C)=O**

| conformer | shape | relative energy (eV) |
| --- | --- | --- |
| 1 | C2-C3-C4-S5 -178°; C3-C4-S5-S6 63°; C4-S5-S6-C7 88°; S5-S6-C7-C8 -68°; S6-C7-C8-C9 -72° | 0.000 |
| 2 | C2-C3-C4-S5 179°; C3-C4-S5-S6 -68°; C4-S5-S6-C7 -80°; S5-S6-C7-C8 -52°; S6-C7-C8-C9 -51° | 0.012 |
| 3 | C2-C3-C4-S5 -173°; C3-C4-S5-S6 -65°; C4-S5-S6-C7 89°; S5-S6-C7-C8 43°; S6-C7-C8-C9 57° | 0.020 |
| 4 | C2-C3-C4-S5 57°; C3-C4-S5-S6 55°; C4-S5-S6-C7 -95°; S5-S6-C7-C8 -56°; S6-C7-C8-C9 -40° | 0.024 |
| 5 | C2-C3-C4-S5 63°; C3-C4-S5-S6 58°; C4-S5-S6-C7 85°; S5-S6-C7-C8 -82°; S6-C7-C8-C9 -78° | 0.026 |

**C#CCCSSCCC**

| conformer | shape | relative energy (eV) |
| --- | --- | --- |
| 1 | C2-C3-C4-S5 -59°; C3-C4-S5-S6 -59°; C4-S5-S6-C7 94°; S5-S6-C7-C8 64°; S6-C7-C8-C9 -179° | 0.000 |
| 2 | C2-C3-C4-S5 -180°; C3-C4-S5-S6 -63°; C4-S5-S6-C7 -94°; S5-S6-C7-C8 65°; S6-C7-C8-C9 62° | 0.002 |
| 3 | C2-C3-C4-S5 -180°; C3-C4-S5-S6 -67°; C4-S5-S6-C7 -87°; S5-S6-C7-C8 -67°; S6-C7-C8-C9 -180° | 0.008 |
| 4 | C2-C3-C4-S5 59°; C3-C4-S5-S6 59°; C4-S5-S6-C7 -94°; S5-S6-C7-C8 -61°; S6-C7-C8-C9 -64° | 0.010 |
| 5 | C2-C3-C4-S5 -177°; C3-C4-S5-S6 -66°; C4-S5-S6-C7 97°; S5-S6-C7-C8 66°; S6-C7-C8-C9 180° | 0.026 |

**C#CCCSSCCC=C**

| conformer | shape | relative energy (eV) |
| --- | --- | --- |
| 1 | C2-C3-C4-S5 59°; C3-C4-S5-S6 59°; C4-S5-S6-C7 -94°; S5-S6-C7-C8 -62°; S6-C7-C8-C9 -178° | 0.000 |
| 2 | C2-C3-C4-S5 -180°; C3-C4-S5-S6 67°; C4-S5-S6-C7 87°; S5-S6-C7-C8 67°; S6-C7-C8-C9 -178° | 0.006 |
| 3 | C2-C3-C4-S5 -180°; C3-C4-S5-S6 -67°; C4-S5-S6-C7 -86°; S5-S6-C7-C8 -67°; S6-C7-C8-C9 -178° | 0.008 |
| 4 | C2-C3-C4-S5 179°; C3-C4-S5-S6 66°; C4-S5-S6-C7 95°; S5-S6-C7-C8 -66°; S6-C7-C8-C9 -175° | 0.016 |
| 5 | C2-C3-C4-S5 -180°; C3-C4-S5-S6 67°; C4-S5-S6-C7 86°; S5-S6-C7-C8 178°; S6-C7-C8-C9 180° | 0.053 |

**C#CCCSSCCF**

| conformer | shape | relative energy (eV) |
| --- | --- | --- |
| 1 | C2-C3-C4-S5 -177°; C3-C4-S5-S6 -66°; C4-S5-S6-C7 96°; S5-S6-C7-C8 71°; S6-C7-C8-F9 -179° | 0.000 |
| 2 | C2-C3-C4-S5 -60°; C3-C4-S5-S6 -58°; C4-S5-S6-C7 94°; S5-S6-C7-C8 67°; S6-C7-C8-F9 66° | 0.000 |
| 3 | C2-C3-C4-S5 180°; C3-C4-S5-S6 -66°; C4-S5-S6-C7 -96°; S5-S6-C7-C8 70°; S6-C7-C8-F9 177° | 0.003 |
| 4 | C2-C3-C4-S5 65°; C3-C4-S5-S6 71°; C4-S5-S6-C7 -110°; S5-S6-C7-C8 65°; S6-C7-C8-F9 62° | 0.006 |
| 5 | C2-C3-C4-S5 -65°; C3-C4-S5-S6 -67°; C4-S5-S6-C7 -86°; S5-S6-C7-C8 -72°; S6-C7-C8-F9 178° | 0.008 |